**Reaction enthalpies from bond strengths (computed, isolated molecules, 298.15 K, bond dissociation enthalpies in kJ/mol, machine-learned potential, ±2 kJ/mol)**

COOC(=O)CC=O + methane, C -> acetaldehyde, CC=O + COOC(C)=O
Broken: C-C in COOC(=O)CC=O 325.9, C-H in methane, C 438.0
Formed: C-C in acetaldehyde, CC=O 353.0, C-H in COOC(C)=O 413.4
ΔH = 763.9 - 766.4 = -2.5 kJ/mol

COOC(=O)CCN + ammonia, N -> COOC(=O)CN + methylamine, CN
Broken: C-C in COOC(=O)CCN 337.2, N-H in ammonia, N 448.6
Formed: C-N in COOC(=O)CN 344.9, C-H in methylamine, CN 387.8
ΔH = 785.8 - 732.7 = 53.1 kJ/mol

COOC(=O)CF + ammonia, N -> NF + COOC(C)=O
Broken: F-C in COOC(=O)CF 432.6, N-H in ammonia, N 448.6
Formed: F-N in NF 291.8, C-H in COOC(C)=O 413.4
ΔH = 881.2 - 705.2 = 176.0 kJ/mol